Calculated conformers of CNCS(=O)(=O)[C@@H]1CCC[C@@H]([P@](CO)CSC)C1 (isolated molecules, atoms numbered as in the SMILES, hydrogens last, ±0.4 kJ/mol):

conformer: shape | ΔE (kJ/mol)
- 1: C1-N2-C3-S4 -179°; N2-C3-S4-O5 176°; C3-S4-C7-C8 -175°; C10-C11-P12-C13 -98°; C11-P12-C13-O14 71°; S4 on C7 equatorial; P12 on C11 axial | 0.00
- 2: C1-N2-C3-S4 173°; N2-C3-S4-O5 -44°; C3-S4-C7-C8 -172°; C10-C11-P12-C13 -72°; C11-P12-C13-O14 -36°; S4 on C7 axial; P12 on C11 equatorial | 1.13
- 3: C1-N2-C3-S4 68°; N2-C3-S4-O5 45°; C3-S4-C7-C8 -69°; C10-C11-P12-C13 -62°; C11-P12-C13-O14 -37° | 2.54
- 4: C1-N2-C3-S4 174°; N2-C3-S4-O5 -165°; C3-S4-C7-C8 81°; C10-C11-P12-C13 -79°; C11-P12-C13-O14 -177°; S4 on C7 axial; P12 on C11 equatorial | 9.95
- 5: C1-N2-C3-S4 -94°; N2-C3-S4-O5 -73°; C3-S4-C7-C8 -168°; C10-C11-P12-C13 -68°; C11-P12-C13-O14 -52°; S4 on C7 equatorial; P12 on C11 axial | 11.43